**Heats of reaction (calculated, isolated molecules, 298.15 K, ±3 kJ/mol)**

reaction: type | reaction enthalpy (kJ/mol)
C#CC1(Cl)CC(O)C(=O)O1 + Cl (hydrogen chloride) -> C#CC1CC(O)C(=O)O1 + ClCl (chlorine): reverse of the chlorination of a saturated carbon | 116
C#C (acetylene) + CC1CC(O)C(=O)O1 -> C#CC1CC(O)C(=O)O1 + C (methane): reverse of the exchange of groups with methane | -5
COCNC1OCC1Cl + Cl (hydrogen chloride) -> COCNC1CCO1 + ClCl (chlorine): reverse of the chlorination of a saturated carbon | 120
ClCOCNC1CCO1 + Cl (hydrogen chloride) -> COCNC1CCO1 + ClCl (chlorine): reverse of the chlorination of a saturated carbon | 126
C=CCOCC(Br)C(Cl)Br -> C=CCOCC=CCl + BrBr (bromine): reverse of the addition of bromine to the C=C bond | 102
CC(Br)COCC=CCl -> C=CCOCC=CCl + Br (hydrogen bromide): reverse of the addition of hydrogen bromide to the C=C bond | 83
CN1CCC(N)C(Cl)C1=O + Cl (hydrogen chloride) -> CN1CCC(N)CC1=O + ClCl (chlorine): reverse of the chlorination of a saturated carbon | 114
CN1CCC(N)(Cl)CC1=O + Cl (hydrogen chloride) -> CN1CCC(N)CC1=O + ClCl (chlorine): reverse of the chlorination of a saturated carbon | 154